## Calculated conformers (isolated molecules, atoms numbered as in the SMILES, hydrogens last, from a machine-learned potential, ±0.1 kcal/mol)

### CS(=O)(=O)c1c(C(F)F)ccnc1Cl

conformer,shape,energy above the lowest (kcal/mol)
1,C1-S2-C5-C6 103°; C5-C6-C7-F8 -178°,0.00
2,C1-S2-C5-C6 114°; C5-C6-C7-F8 83°,1.39
3,C1-S2-C5-C6 102°; C5-C6-C7-F8 -45°,6.51

### CS(=O)(=O)c1c(/C=C/c2cncnc2)cc(C(F)(F)F)cc1CO

conformer,shape,energy above the lowest (kcal/mol)
1,C1-S2-C5-C6 73°; C5-C6-C7-C8 -139°; C7-C8-C9-C10 171°; C15-C16-C17-F18 -168°; C21-C22-C23-O24 -114°; hydrogen bond O24-H···O3 1.97 Å,0.00
2,C1-S2-C5-C6 69°; C5-C6-C7-C8 -141°; C7-C8-C9-C10 -175°; C15-C16-C17-F18 -6°; C21-C22-C23-O24 107°; hydrogen bond O24-H···O3 1.98 Å,0.16
3,C1-S2-C5-C6 -69°; C5-C6-C7-C8 140°; C7-C8-C9-C10 -10°; C15-C16-C17-F18 48°; C21-C22-C23-O24 -106°; hydrogen bond O24-H···O3 1.98 Å,0.16
4,C1-S2-C5-C6 66°; C5-C6-C7-C8 -143°; C7-C8-C9-C10 179°; C15-C16-C17-F18 -26°; C21-C22-C23-O24 0°,1.74
5,C1-S2-C5-C6 67°; C5-C6-C7-C8 -142°; C7-C8-C9-C10 -177°; C15-C16-C17-F18 -174°; C21-C22-C23-O24 -1°,1.77